Molecules relaxed and distorted: calculated positions (Å); atoms in the order of the SMILES, hydrogens last

O=CC[C@@H](CCl)c1ccc(Cl)cc1

1.422 eV higher:
atom,x (Å),y (Å),z (Å)
O1,-2.521,-2.451,1.704
C2,-2.672,-1.192,1.574
C3,-1.838,-0.232,0.868
C4,-0.555,-0.867,0.293
C5,-0.844,-1.692,-0.829
Cl6,-1.552,-0.953,-2.280
C7,0.517,0.141,-0.023
C8,0.241,1.409,-0.611
C9,1.206,2.284,-0.905
C10,2.574,2.040,-0.652
Cl11,3.852,3.088,-0.996
C12,2.868,0.719,-0.044
C13,1.859,-0.158,0.264
H14,-3.681,-0.732,2.026
H15,-2.468,0.276,0.065
H16,-1.614,0.555,1.656
H17,-0.211,-1.453,1.058
H18,-1.563,-2.604,-0.601
H19,0.113,-2.185,-1.280
H20,-0.756,1.605,-0.828
H21,0.933,3.187,-1.339
H22,3.915,0.458,0.151
H23,2.029,-1.107,0.736

Relaxed:
atom,x (Å),y (Å),z (Å)
O1,-2.479,-2.400,1.707
C2,-2.728,-1.227,1.559
C3,-1.826,-0.244,0.867
C4,-0.550,-0.865,0.313
C5,-0.826,-1.787,-0.874
Cl6,-1.607,-0.938,-2.243
C7,0.517,0.156,-0.006
C8,0.219,1.387,-0.589
C9,1.226,2.294,-0.901
C10,2.545,1.966,-0.624
Cl11,3.802,3.095,-0.997
C12,2.871,0.746,-0.046
C13,1.852,-0.147,0.257
H14,-3.669,-0.805,1.953
H15,-2.412,0.243,0.083
H16,-1.590,0.539,1.594
H17,-0.152,-1.532,1.083
H18,-1.492,-2.593,-0.587
H19,0.104,-2.195,-1.261
H20,-0.805,1.648,-0.815
H21,0.992,3.246,-1.354
H22,3.903,0.509,0.167
H23,2.103,-1.097,0.715

C=C(C)[C@@H]1C(=O)N[C@@H]1CC

Relaxed:
atom,x (Å),y (Å),z (Å)
C1,-0.493,1.537,1.901
C2,0.234,1.472,0.784
C3,1.697,1.807,0.755
C4,-0.363,1.083,-0.532
C5,-1.873,0.791,-0.602
O6,-2.881,1.407,-0.377
N7,-1.646,-0.478,-1.053
C8,-0.181,-0.394,-1.038
C9,0.492,-1.395,-0.125
C10,0.250,-2.825,-0.588
H11,-0.037,1.818,2.840
H12,-1.555,1.336,1.897
H13,2.282,0.990,0.329
H14,1.871,2.683,0.128
H15,2.074,2.016,1.753
H16,-0.077,1.799,-1.305
H17,-2.284,-1.182,-1.385
H18,0.246,-0.444,-2.042
H19,0.120,-1.255,0.891
H20,1.565,-1.189,-0.109
H21,0.756,-3.540,0.057
H22,0.613,-2.975,-1.606
H23,-0.814,-3.064,-0.572

9.134 eV higher:
atom,x (Å),y (Å),z (Å)
C1,-0.559,1.637,1.913
C2,0.363,1.364,0.781
C3,1.817,1.819,0.578
C4,-0.213,1.371,-0.567
C5,-1.823,0.825,-0.671
O6,-2.970,1.307,-0.529
N7,-1.634,-0.491,-1.207
C8,-0.115,-0.302,-1.132
C9,0.458,-1.344,-0.262
C10,0.213,-2.829,-0.593
H11,-0.181,1.809,2.800
H12,-1.574,1.207,1.776
H13,2.337,1.089,0.340
H14,1.931,2.687,0.208
H15,2.135,1.880,1.893
H16,-0.057,1.748,-1.286
H17,-2.283,-1.160,-1.415
H18,0.301,-0.505,-2.050
H19,-0.011,-1.154,0.886
H20,1.361,-1.265,-0.194
H21,0.658,-3.624,0.042
H22,0.479,-2.998,-1.569
H23,-0.708,-3.071,-0.770

O=C1NC(=O)[C@@H](c2ccco2)[C@@H]1CO

5.886 eV higher:
atom,x (Å),y (Å),z (Å)
O1,2.661,0.741,2.033
C2,1.529,0.562,1.628
N3,0.417,0.977,2.414
C4,-0.738,0.418,1.844
O5,-1.901,0.655,2.159
C6,-0.461,-0.424,0.446
C7,-1.271,-0.096,-0.658
C8,-2.024,-0.717,-1.475
C9,-2.635,0.153,-2.445
C10,-2.082,1.186,-2.185
O11,-1.132,1.273,-0.940
C12,1.158,-0.155,0.310
C13,1.981,-1.096,-0.021
O14,3.361,-0.844,-0.267
H15,0.476,1.326,3.226
H16,-0.464,-1.313,0.881
H17,-2.268,-1.772,-1.310
H18,-3.240,-0.197,-3.132
H19,-2.103,2.381,-2.575
H20,1.208,0.714,-0.479
H21,1.958,-1.844,0.779
H22,1.566,-1.749,-0.981
H23,3.573,-0.304,0.599

Relaxed:
atom,x (Å),y (Å),z (Å)
O1,2.692,0.823,2.038
C2,1.564,0.610,1.655
N3,0.418,0.892,2.367
C4,-0.751,0.438,1.775
O5,-1.858,0.602,2.208
C6,-0.340,-0.334,0.516
C7,-1.201,-0.029,-0.649
C8,-2.054,-0.767,-1.399
C9,-2.598,0.122,-2.381
C10,-2.032,1.329,-2.147
O11,-1.172,1.259,-1.094
C12,1.151,-0.015,0.337
C13,2.027,-1.216,0.005
O14,3.363,-0.844,-0.225
H15,0.429,1.360,3.259
H16,-0.472,-1.392,0.759
H17,-2.275,-1.811,-1.263
H18,-3.313,-0.106,-3.151
H19,-2.122,2.293,-2.613
H20,1.286,0.745,-0.435
H21,1.949,-1.951,0.815
H22,1.662,-1.685,-0.908
H23,3.645,-0.322,0.534

C=C[C@@H](CN)C[C@H](C=C)C(C)=O

Relaxed:
atom,x (Å),y (Å),z (Å)
C1,-2.798,1.576,-0.164
C2,-1.958,0.962,-0.997
C3,-1.100,-0.211,-0.633
C4,-1.314,-1.363,-1.614
N5,-0.673,-2.580,-1.113
C6,0.379,0.188,-0.591
C7,0.721,1.037,0.628
C8,2.135,1.554,0.650
C9,3.100,1.229,-0.209
C10,0.472,0.271,1.928
C11,1.096,-1.094,2.057
O12,-0.195,0.755,2.817
H13,-2.911,1.244,0.861
H14,-3.383,2.427,-0.480
H15,-1.853,1.330,-2.015
H16,-1.410,-0.561,0.359
H17,-0.850,-1.103,-2.569
H18,-2.387,-1.484,-1.798
H19,-0.610,-3.275,-1.844
H20,-1.239,-2.988,-0.381
H21,0.616,0.756,-1.495
H22,0.987,-0.718,-0.612
H23,0.045,1.895,0.675
H24,2.357,2.247,1.454
H25,2.934,0.543,-1.027
H26,4.089,1.654,-0.113
H27,0.617,-1.787,1.363
H28,0.978,-1.451,3.075
H29,2.151,-1.054,1.787

0.669 eV higher:
atom,x (Å),y (Å),z (Å)
C1,-2.857,1.575,-0.183
C2,-1.967,0.993,-1.013
C3,-1.097,-0.209,-0.647
C4,-1.284,-1.325,-1.623
N5,-0.670,-2.603,-1.104
C6,0.387,0.188,-0.616
C7,0.720,1.029,0.586
C8,2.127,1.560,0.654
C9,3.090,1.238,-0.220
C10,0.483,0.255,1.931
C11,1.073,-1.130,2.052
O12,-0.190,0.735,2.791
H13,-2.938,1.212,0.860
H14,-3.346,2.376,-0.501
H15,-1.856,1.326,-1.968
H16,-1.419,-0.560,0.391
H17,-0.851,-1.111,-2.587
H18,-2.383,-1.485,-1.796
H19,-0.605,-3.264,-1.843
H20,-1.284,-2.997,-0.399
H21,0.607,0.789,-1.510
H22,0.974,-0.724,-0.596
H23,0.046,1.920,0.645
H24,2.368,2.202,1.426
H25,2.948,0.551,-1.067
H26,4.050,1.650,-0.134
H27,0.637,-1.776,1.371
H28,0.961,-1.449,3.103
H29,2.145,-1.032,1.793

COC[C@@H](CN)Oc1ccccc1

0.582 eV higher:
atom,x (Å),y (Å),z (Å)
C1,-3.574,-2.376,0.684
O2,-2.570,-1.413,0.914
C3,-1.650,-1.405,-0.221
C4,-0.565,-0.368,0.215
C5,0.043,-0.542,1.605
N6,-0.719,0.232,2.579
O7,0.413,-0.508,-0.807
C8,1.246,0.549,-1.033
C9,2.153,0.383,-2.081
C10,3.035,1.402,-2.401
C11,3.028,2.596,-1.683
C12,2.127,2.751,-0.639
C13,1.234,1.735,-0.301
H14,-4.280,-2.315,1.507
H15,-4.097,-2.178,-0.257
H16,-3.149,-3.383,0.645
H17,-1.104,-2.409,-0.151
H18,-2.050,-1.227,-1.080
H19,-1.036,0.616,0.158
H20,0.099,-1.614,1.829
H21,1.062,-0.160,1.584
H22,-1.654,-0.150,2.646
H23,-0.297,0.156,3.493
H24,2.143,-0.547,-2.631
H25,3.730,1.265,-3.218
H26,3.716,3.390,-1.934
H27,2.113,3.669,-0.068
H28,0.553,1.878,0.526

Relaxed:
atom,x (Å),y (Å),z (Å)
C1,-3.574,-2.376,0.684
O2,-2.570,-1.413,0.914
C3,-1.596,-1.430,-0.104
C4,-0.565,-0.368,0.215
C5,0.043,-0.542,1.605
N6,-0.719,0.232,2.579
O7,0.413,-0.508,-0.807
C8,1.246,0.549,-1.033
C9,2.153,0.383,-2.081
C10,3.035,1.402,-2.401
C11,3.028,2.596,-1.683
C12,2.127,2.751,-0.639
C13,1.234,1.735,-0.301
H14,-4.280,-2.315,1.507
H15,-4.097,-2.178,-0.257
H16,-3.149,-3.383,0.645
H17,-1.104,-2.409,-0.151
H18,-2.050,-1.227,-1.080
H19,-1.036,0.616,0.158
H20,0.099,-1.614,1.829
H21,1.062,-0.160,1.584
H22,-1.654,-0.150,2.646
H23,-0.297,0.156,3.493
H24,2.143,-0.547,-2.631
H25,3.730,1.265,-3.218
H26,3.716,3.390,-1.934
H27,2.113,3.669,-0.068
H28,0.553,1.878,0.526

C#CC[C@H]1CC[C@@H](CC#N)CC1

0.415 eV higher:
atom,x (Å),y (Å),z (Å)
C1,-1.454,-2.932,3.177
C2,-1.200,-2.767,1.987
C3,-0.904,-2.504,0.608
C4,-0.589,-1.044,0.295
C5,0.661,-0.601,0.985
C6,0.870,0.932,0.846
C7,0.206,1.482,-0.458
C8,0.923,2.797,-0.855
C9,0.303,3.461,-2.011
N10,-0.254,3.894,-2.936
C11,0.344,0.430,-1.547
C12,-0.531,-0.793,-1.212
H13,-1.629,-3.100,4.240
H14,-1.771,-2.822,0.030
H15,-0.031,-3.126,0.264
H16,-1.389,-0.451,0.652
H17,1.540,-1.082,0.496
H18,0.685,-0.850,1.997
H19,1.943,1.184,0.831
H20,0.407,1.465,1.665
H21,-0.798,1.693,-0.290
H22,1.968,2.585,-1.121
H23,0.909,3.550,-0.040
H24,1.437,0.107,-1.688
H25,0.015,0.830,-2.507
H26,-0.054,-1.720,-1.655
H27,-1.489,-0.711,-1.681

Relaxed:
atom,x (Å),y (Å),z (Å)
C1,-1.433,-2.914,3.179
C2,-1.201,-2.745,2.009
C3,-0.916,-2.499,0.596
C4,-0.598,-1.033,0.297
C5,0.686,-0.571,0.973
C6,0.863,0.947,0.822
C7,0.242,1.476,-0.479
C8,0.912,2.793,-0.874
C9,0.266,3.423,-2.025
N10,-0.266,3.894,-2.936
C11,0.353,0.421,-1.572
C12,-0.492,-0.812,-1.219
H13,-1.640,-3.077,4.208
H14,-1.775,-2.815,0.000
H15,-0.072,-3.119,0.286
H16,-1.423,-0.432,0.690
H17,1.526,-1.096,0.510
H18,0.685,-0.847,2.028
H19,1.929,1.191,0.835
H20,0.412,1.463,1.671
H21,-0.819,1.683,-0.312
H22,1.961,2.616,-1.122
H23,0.891,3.498,-0.041
H24,1.407,0.141,-1.672
H25,0.043,0.826,-2.535
H26,-0.048,-1.698,-1.679
H27,-1.494,-0.711,-1.639